Conformers of C=CCBCSC (computed, gas phase, atoms numbered as in the SMILES, hydrogens last, ±0.4 kJ/mol)

| conformer | shape | energy above the lowest (kJ/mol) |
| --- | --- | --- |
| 1 | C1-C2-C3-B4 -78°; C2-C3-B4-C5 -84°; C3-B4-C5-S6 -2°; B4-C5-S6-C7 -179° | 0.00 |
| 2 | C1-C2-C3-B4 -124°; C2-C3-B4-C5 161°; C3-B4-C5-S6 4°; B4-C5-S6-C7 -179° | 2.67 |
| 3 | C1-C2-C3-B4 -108°; C2-C3-B4-C5 6°; C3-B4-C5-S6 174°; B4-C5-S6-C7 -179° | 5.08 |